Computed enthalpies of isomers (isolated molecules, 298.15 K, machine-learned potential, ±1.2 kJ/mol)

**C12H14O3**

{"isomer": "C=C(CO/C=C/OC)Oc1ccccc1", "enthalpy_above_the_lowest_of_these_kj_per_mol": 0}
{"isomer": "C=C(CO/C=C\\OC)Oc1ccccc1", "enthalpy_above_the_lowest_of_these_kj_per_mol": 5}

**C17H25N3O**

{"isomer": "O=C(N[C@H]1CC[C@H](CCC2CCC2)CC1)c1cccnn1", "enthalpy_above_the_lowest_of_these_kj_per_mol": 5}
{"isomer": "O=C(N[C@H]1CC[C@@H](CCC2CCC2)CC1)c1cccnn1", "enthalpy_above_the_lowest_of_these_kj_per_mol": 0}